## Calculated reaction enthalpies from bond strengths (isolated molecules, 298.15 K, bond dissociation enthalpies in kcal/mol, ±0.6 kcal/mol)

O=C1OC(F)CC1Cl + chlorine (ClCl) → O=C1OC(F)(Cl)CC1Cl + hydrogen chloride (Cl): ΔH -27.7 kcal/mol
  broken: C-H in O=C1OC(F)CC1Cl 102.4, Cl-Cl in chlorine (ClCl) 57.8
  formed: C-Cl in O=C1OC(F)(Cl)CC1Cl 84.9, H-Cl in hydrogen chloride (Cl) 103.0

CC(Cl)c1ccc(C(F)(F)F)cc1 + chloromethane (CCl) → Cc1ccc(C(F)(F)F)cc1 + CC(Cl)Cl: ΔH 0.0 kcal/mol
  broken: C-C in CC(Cl)c1ccc(C(F)(F)F)cc1 99.9, C-Cl in chloromethane (CCl) 83.6
  formed: C-C in Cc1ccc(C(F)(F)F)cc1 103.9, C-Cl in CC(Cl)Cl 79.6